Computed geometry (gas phase, Å, at the energy minimum):

**O/N=C(\CS)c1cccs1, C6H7NOS2**

Rotational constants (GHz): 1.746, 0.648, 0.501

17
O/N=C(\CS)c1cccs1 C6H7NOS2
H -0.4657 1.1351 1.7299
C -1.6126 -0.3072 -0.2220
H 2.2022 -0.5736 2.5067
S -0.1145 -0.5060 -2.2890
C 0.7952 0.4026 0.1689
H -2.1352 -1.3192 -3.3758
H 1.2034 1.7035 1.8023
H -1.9581 -0.1323 0.7848
C -2.4392 -0.8108 -1.2598
C -1.7568 -0.9632 -2.4324
N 1.9487 0.4118 -0.3989
S 0.8973 -0.4746 2.7815
O 2.9430 0.8713 0.4753
C 0.5713 0.8501 1.5792
H -3.4843 -1.0476 -1.1405
C -0.3202 -0.0889 -0.6301
H 3.7253 0.8490 -0.0801

**CC(=O)CCC(=N)c1ccc(Cl)cc1, C11H12ClNO**

Rotational constants (GHz): 2.026, 0.225, 0.219

26
CC(=O)CCC(=N)c1ccc(Cl)cc1 C11H12ClNO
C 0.8677 1.1683 -0.0896
H 2.2872 0.4411 4.2493
C -1.5318 -1.7068 -0.7174
H 2.1914 2.1664 3.7961
C -2.0008 -2.5054 -1.7497
H -1.6768 -2.0316 0.3040
H -0.9266 -0.6544 -4.3794
Cl -2.3650 -3.0964 -4.3575
C -0.3658 0.3328 0.1465
C 1.8678 0.7929 2.1832
H -2.5204 -3.4293 -1.5447
H 0.6395 1.9348 -0.8338
C 1.7734 1.1725 3.6337
H -1.7631 -0.1975 1.3140
C -1.0918 -0.9412 -3.3519
C 1.3700 1.8191 1.1835
C -1.7817 -2.1098 -3.0632
H -0.0784 0.7481 -2.5398
H 0.7178 1.2136 3.9041
H 0.5954 2.4282 1.6455
H 2.2143 2.4766 0.9573
C -0.6192 -0.1574 -2.3067
O 2.3303 -0.2660 1.8190
H 1.6431 0.5309 -0.5160
N -0.9306 0.3885 1.2907
C -0.8457 -0.5179 -0.9771

**C[S@@](=O)CCC#N, C4H7NOS**

Rotational constants (GHz): 5.957, 1.013, 0.922

14
C[S@@](=O)CCC#N C4H7NOS
H 1.5580 -1.4696 0.8596
S 0.1120 1.0401 0.9428
H 0.0755 2.5088 -0.9407
H -0.7669 3.1718 0.4834
H -0.1501 -1.7891 1.1423
H -1.5632 1.9135 -0.4985
C 0.5864 -1.5589 0.3733
H -0.7756 -0.3345 -0.7856
N 0.6826 -3.5054 -1.3732
C 0.6425 -2.6586 -0.5874
O -0.9432 0.6067 1.8883
C -0.6110 2.2856 -0.1257
C 0.2058 -0.2529 -0.3181
H 0.9474 0.0424 -1.0603

**NC[C@@H]1NC(=O)[C@@H]1OC(F)(F)F, C5H7F3N2O2**

Rotational constants (GHz): 1.302, 0.675, 0.507

19
NC[C@@H]1NC(=O)[C@@H]1OC(F)(F)F C5H7F3N2O2
C 0.6348 -0.0048 -1.0041
C 0.4199 -0.6939 0.3697
H 2.2583 -0.2957 1.5827
C -0.6229 -0.0798 1.2770
C -1.2320 0.6826 -2.2088
H 0.7836 -0.6895 -1.8358
C 1.9619 0.5155 -0.4031
H -0.6860 -1.5108 2.7411
H 0.3019 -1.7773 0.3168
N -0.3764 -0.5532 2.6380
H -0.9019 -0.0059 3.3048
F -1.9511 -0.3564 -1.7585
O 2.8050 1.2937 -0.7468
O -0.2615 1.0353 -1.3514
F -0.7551 0.3243 -3.4017
H -0.5087 1.0035 1.2634
F -2.0380 1.7115 -2.3687
H -1.6199 -0.3144 0.8928
N 1.7883 -0.2847 0.6925